## Conformers of Cc1ccc2ncc(S(=O)(=O)Nc3c[nH]nn3)c(C)c2c1, computed (gas phase, atoms numbered as in the SMILES, hydrogens last, ±0.004 eV)

| conformer | shape | ΔE (eV) |
| --- | --- | --- |
| 1 | C7-C8-S9-O10 5°; C8-S9-N12-C13 -51°; S9-N12-C13-C14 -58° | 0.000 |
| 2 | C7-C8-S9-O10 -119°; C8-S9-N12-C13 -69°; S9-N12-C13-C14 -40° | 0.091 |